**Calculated deprotonation enthalpies (isolated molecules, 298.15 K, ±2 kJ/mol)**

N#Cc1cscc1O:

ion formed,atom,deprotonation enthalpy (kJ/mol)
N#Cc1cscc1[O-],O,1401.8

ONc1ccccc1Cl:

ion formed,atom,deprotonation enthalpy (kJ/mol)
O[N-]c1ccccc1Cl,N,1473.5
[O-]Nc1ccccc1Cl,O,1483.5

CN(C)C1CN(CO)CCO1:

ion formed,atom,deprotonation enthalpy (kJ/mol)
CN(C)C1CN(C[O-])CCO1,O,1533.5

NCOC(=O)C(O)C1CC1:

ion formed,atom,deprotonation enthalpy (kJ/mol)
NCOC(=O)C([O-])C1CC1,O,1538.3
NCOC(=O)[C-](O)C1CC1,C,1541.8

NC(=O)c1cccc(S(=O)(=O)c2ncccc2N)c1:

ion formed,atom,deprotonation enthalpy (kJ/mol)
[NH-]c1cccnc1S(=O)(=O)c1cccc(C(N)=O)c1,N,1423.4
[NH-]C(=O)c1cccc(S(=O)(=O)c2ncccc2N)c1,N,1442.9

COC(=O)c1cccc(C(=O)OCS)c1:

ion formed,atom,deprotonation enthalpy (kJ/mol)
COC(=O)c1cccc(C(=O)OC[S-])c1,S,1429.3

C#Cc1c(Cl)cccc1CO:

ion formed,atom,deprotonation enthalpy (kJ/mol)
[C-]#Cc1c(Cl)cccc1CO,C,1497.1
C#Cc1c(Cl)cccc1C[O-],O,1520.4